Calculated acidities (isolated molecules, 298.15 K, machine-learned potential, ±0.5 kcal/mol)

N#CCC=CC[SiH3]

ion formed: atom; deprotonation enthalpy (kcal/mol)
N#C[CH-]C=CC[SiH3]: C; 352.5

O=CCNC(=O)NCC(F)(F)F

O=C[CH-]NC(=O)NCC(F)(F)F: C; 339.2
O=CCNC(=O)[N-]CC(F)(F)F: N; 342.8
O=CC[N-]C(=O)NCC(F)(F)F: N; 344.3

CC(=O)NC(C)CCN(C)C

CC(=O)[N-]C(C)CCN(C)C: N; 359.5
[CH2-]C(=O)NC(C)CCN(C)C: C; 377.7